Reaction enthalpies from bond strengths, calculated (gas phase, 298.15 K, bond dissociation enthalpies in kcal/mol, ±0.5 kcal/mol)

NCCNCc1ccccc1 + [H][H] → N + CCNCc1ccccc1: ΔH -17.7 kcal/mol
  broken: N-C in NCCNCc1ccccc1 86.9, H-H in [H][H] 104.1
  formed: N-H in N 107.2, C-H in CCNCc1ccccc1 101.5